Calculated reaction thermochemistry (gas phase, 298.15 K, machine-learned potential, ±0.7 kcal/mol)

reaction	type	ΔH (kcal/mol)	Gibbs energy of reaction (kcal/mol)	log10 K
CCCC(CC(C)C)C(=O)OC + water, O -> CCCC(CC(C)C)C(=O)O + methanol, CO	hydrolysis of the C(=O)-O bond	5.6	4.4	-3.3
CCCC(CC(N)=O)C(F)(F)F + methane, C -> CC(F)(F)F + CCCCCC(N)=O	exchange of groups with methane	2.3	-0.1	0.1